## Bond lengths and angles, computed (isolated molecules, atoms numbered as in the SMILES, hydrogens last)

### C=Cc1nnc2c(n1)[C@@H](/N=N/C1CC1)C[C@H](SC)[C@H]2[Si](C)(C)C

bond      length (Å)
C1=C2     1.334
C2-C3     1.466
C3:N4     1.333
N4:N5     1.332
N5:C6     1.329
C6:C7     1.410
C7:N8     1.315
C7-C9     1.511
C9-N10    1.470
N10=N11   1.241
N11-C12   1.428
C12-C13   1.505
C13-C14   1.494
C9-C15    1.528
C15-C16   1.525
C16-S17   1.824
S17-C18   1.799
C16-C19   1.528
C19-Si20  1.920
Si20-C21  1.868
Si20-C22  1.862
Si20-C23  1.870
N8:C3     1.346
C14-C12   1.505
C19-C6    1.491

angle      value (degrees)
C1-C2-C3   123.3
C2-C3-N4   115.8
C2-C3-N8   118.9
N4-C3-N8   125.3
C3-N4-N5   118.5
N4-N5-C6   119.3
N5-C6-C7   120.3
N5-C6-C19  117.8
C7-C6-C19  121.8
C6-C7-N8   120.5
C6-C7-C9   122.5
N8-C7-C9   117.0
C7-N8-C3   116.0
C7-C9-N10  108.1

### C#Cc1nc(O)c(C(=O)OCCOCC)s1

bond     length (Å)
C1#C2    1.206
C2-C3    1.419
C3:N4    1.314
N4:C5    1.354
C5-O6    1.326
C5:C7    1.385
C7-C8    1.445
C8=O9    1.221
C8-O10   1.334
O10-C11  1.437
C11-C12  1.515
C12-O13  1.405
O13-C14  1.420
C14-C15  1.508
C7:S16   1.715
S16:C3   1.723

angle      value (degrees)
C1-C2-C3   177.9
C2-C3-N4   123.8
C2-C3-S16  119.9
N4-C3-S16  116.3
C3-N4-C5   109.3
N4-C5-O6   118.8
N4-C5-C7   116.2
O6-C5-C7   125.0
C5-C7-C8   123.0
C5-C7-S16  109.6
C8-C7-S16  127.4
C7-C8-O9   121.9
C7-C8-O10  113.3
O9-C8-O10  124.7